One bond to hydrogen stretched or pressed: computed positions (Å) and forces (eV/Å, ±0.009); atoms in the order of the SMILES, hydrogens last

molecule,bond,relaxed length (Å),length (Å),"force on H, away from its neighbour (eV/Å)",energy above the relaxed shape (eV)
CO/C(CC(N)=O)=N/CS,C1–H13,1.09,0.96,6.44,0.37

**CO/C(CC(N)=O)=N/CS**

C1: at (0.18, -1.61, 2.17); force (0.13, 5.68, 2.37)
O2: at (0.86, -0.74, 1.26); force (0.05, 0.14, -0.10)
C3: at (0.28, -0.61, 0.04); force (-0.01, -0.04, 0.04)
C4: at (1.05, 0.38, -0.79); force (-0.01, 0.01, -0.02)
C5: at (0.69, 1.82, -0.45); force (0.00, 0.01, -0.01)
N6: at (0.95, 2.19, 0.83); force (-0.01, 0.04, -0.01)
O7: at (0.22, 2.58, -1.28); force (0.01, -0.02, 0.02)
N8: at (-0.77, -1.25, -0.24); force (0.04, 0.00, 0.03)
C9: at (-1.39, -1.07, -1.53); force (-0.04, 0.00, -0.01)
S10: at (-2.56, 0.32, -1.60); force (0.01, 0.00, -0.01)
H11: at (0.77, -1.58, 3.08); force (-0.03, 0.08, 0.03)
H12: at (-0.83, -1.26, 2.34); force (0.01, 0.09, 0.06)
H13: at (0.15, -2.50, 1.81); force (-0.20, -5.97, -2.41)
H14: at (0.85, 0.25, -1.85); force (0.00, 0.00, 0.01)
H15: at (2.11, 0.23, -0.60); force (0.01, 0.00, 0.00)
H16: at (0.63, 3.09, 1.13); force (0.00, -0.02, 0.00)
H17: at (1.16, 1.48, 1.52); force (0.01, -0.02, 0.01)
H18: at (-2.01, -1.95, -1.74); force (0.01, 0.01, 0.01)
H19: at (-0.68, -0.96, -2.35); force (0.01, 0.00, 0.00)
H20: at (-1.64, 1.29, -1.72); force (0.00, -0.01, 0.00)